# Calculated bond dissociation enthalpies of CCOC1OC1OC (gas phase, 298.15 K, some bonds left out, ±1.9 kJ/mol)

bond: radicals formed; bond dissociation enthalpy (kJ/mol)
C-C: [CH3] + [CH2]OC1OC1OC; 373.7
C-O: CCOC1[CH]O1 + C[O]; 400.8
C-O: CC[O] + COC1[CH]O1; 402.2
C-H: C[CH]OC1OC1OC + [H]; 404.0
C-H: [CH2]OC1OC1OCC + [H]; 410.4
C-H: CCOC1O[C]1OC + [H]; 429.6
C-H: [CH2]COC1OC1OC + [H]; 429.8
C-H: CCO[C]1OC1OC + [H]; 430.1